Conformers (computed, gas phase, atoms numbered as in the SMILES, hydrogens last, ±0.4 kJ/mol)

CO[C@@]1(OC(F)(F)F)CNC[C@@](Cl)(S(C)(=O)=O)[C@H]1P(C)C:

conformer: shape, ΔE (kJ/mol)
1: C1-O2-C3-O4 -75°; O2-C3-O4-C5 156°; C3-O4-C5-F6 169°; C11-C12-S14-C15 168°; C12-C18-P19-C20 127°; O2 on C3 axial; O4 on C3 equatorial; Cl13 on C12 equatorial; S14 on C12 axial; P19 on C18 equatorial; hydrogen bond N10-H···O16 2.10 Å, 0.0
2: C1-O2-C3-O4 -97°; O2-C3-O4-C5 54°; C3-O4-C5-F6 173°; C11-C12-S14-C15 171°; C12-C18-P19-C20 130°; O2 on C3 axial; O4 on C3 equatorial; Cl13 on C12 equatorial; S14 on C12 axial; P19 on C18 equatorial; hydrogen bond N10-H···O16 2.14 Å, 0.6
3: C1-O2-C3-O4 -70°; O2-C3-O4-C5 162°; C3-O4-C5-F6 166°; C11-C12-S14-C15 -78°; C12-C18-P19-C20 87°; O2 on C3 axial; O4 on C3 equatorial; Cl13 on C12 equatorial; S14 on C12 axial; P19 on C18 equatorial; hydrogen bond N10-H···O16 2.14 Å, 9.9
4: C1-O2-C3-O4 44°; O2-C3-O4-C5 74°; C3-O4-C5-F6 75°; C11-C12-S14-C15 -88°; C12-C18-P19-C20 -134°; O2 on C3 axial; O4 on C3 equatorial; Cl13 on C12 equatorial; S14 on C12 axial; P19 on C18 equatorial; hydrogen bond N10-H···O16 2.29 Å, 11.0
5: C1-O2-C3-O4 -73°; O2-C3-O4-C5 -43°; C3-O4-C5-F6 80°; C11-C12-S14-C15 -68°; C12-C18-P19-C20 163°; O2 on C3 equatorial; O4 on C3 axial; Cl13 on C12 axial; S14 on C12 equatorial; P19 on C18 axial, 12.2

CO[C@@]1(OC(F)(F)F)CNC[C@](Cl)(S(C)(=O)=O)[C@H]1P(C)C:

1: C1-O2-C3-O4 -65°; O2-C3-O4-C5 157°; C3-O4-C5-F6 48°; C11-C12-S14-C15 55°; C12-C18-P19-C20 -111°; O2 on C3 axial; O4 on C3 equatorial; Cl13 on C12 axial; S14 on C12 equatorial; P19 on C18 equatorial, 0.0
2: C1-O2-C3-O4 -67°; O2-C3-O4-C5 151°; C3-O4-C5-F6 -71°; C11-C12-S14-C15 171°; C12-C18-P19-C20 100°, 0.5
3: C1-O2-C3-O4 -93°; O2-C3-O4-C5 52°; C3-O4-C5-F6 56°; C11-C12-S14-C15 52°; C12-C18-P19-C20 -107°; O2 on C3 axial; O4 on C3 equatorial; Cl13 on C12 axial; S14 on C12 equatorial; P19 on C18 equatorial, 6.4
4: C1-O2-C3-O4 -66°; O2-C3-O4-C5 153°; C3-O4-C5-F6 49°; C11-C12-S14-C15 75°; C12-C18-P19-C20 -150°; hydrogen bond N10-H···O16 2.15 Å, 7.1

CC(C)(C)c1cnc(Br)cn1:

1: C1-C2-C5-C6 0°, 0.0
2: C1-C2-C5-C6 -180°, 4.0

COCCOC(=O)C(C(=O)OC)(C(=O)OC)c1ncn[nH]1:

1: C1-O2-C3-C4 -79°; O2-C3-C4-O5 76°; C3-C4-O5-C6 177°; C4-O5-C6-O7 2°; O5-C6-C8-C9 -63°; hydrogen bond N21-H···O10 2.15 Å, 0.0
2: C1-O2-C3-C4 71°; O2-C3-C4-O5 60°; C3-C4-O5-C6 -171°; C4-O5-C6-O7 0°; O5-C6-C8-C9 -42°; hydrogen bond N21-H···O10 2.17 Å, 2.7
3: C1-O2-C3-C4 80°; O2-C3-C4-O5 -76°; C3-C4-O5-C6 171°; C4-O5-C6-O7 2°; O5-C6-C8-C9 -5°; hydrogen bond N21-H···O14 2.11 Å, 4.1
4: C1-O2-C3-C4 -78°; O2-C3-C4-O5 -59°; C3-C4-O5-C6 97°; C4-O5-C6-O7 14°; O5-C6-C8-C9 -57°; hydrogen bond N21-H···O7 2.04 Å, 4.8
5: C1-O2-C3-C4 -170°; O2-C3-C4-O5 67°; C3-C4-O5-C6 -111°; C4-O5-C6-O7 -11°; O5-C6-C8-C9 -165°, 6.4

COC(=O)[C@@H](C=O)/C=C/[SiH3]:

1: C1-O2-C3-O4 -1°; O2-C3-C5-C6 124°; C3-C5-C6-O7 -130°; C3-C5-C8-C9 130°, 0.0
2: C1-O2-C3-O4 -1°; O2-C3-C5-C6 140°; C3-C5-C6-O7 -139°; C3-C5-C8-C9 -22°, 0.2
3: C1-O2-C3-O4 1°; O2-C3-C5-C6 67°; C3-C5-C6-O7 123°; C3-C5-C8-C9 120°, 3.3

COC(=O)[C@@H](C=O)/C=C\[SiH3]:

1: C1-O2-C3-O4 -3°; O2-C3-C5-C6 160°; C3-C5-C6-O7 135°; C3-C5-C8-C9 83°, 0.0
2: C1-O2-C3-O4 -1°; O2-C3-C5-C6 115°; C3-C5-C6-O7 -141°; C3-C5-C8-C9 154°, 0.2
3: C1-O2-C3-O4 0°; O2-C3-C5-C6 118°; C3-C5-C6-O7 -132°; C3-C5-C8-C9 140°, 0.3
4: C1-O2-C3-O4 1°; O2-C3-C5-C6 69°; C3-C5-C6-O7 125°; C3-C5-C8-C9 126°, 3.4